Calculated positions (Å) and forces (kJ/mol/Å, ±0.9), distorted molecules. Atoms in the order of the SMILES, hydrogens last

## N#Cc1ccc([C@H]2[C@H]3C=CC=C[C@H]32)cc1

Energy above the relaxed shape: 35.2 kJ/mol

26
positions, forces
N -0.163 -4.251 3.505 -1.7 -6.9 4.9
C 0.047 -3.325 2.843 2.0 8.0 -6.0
C 0.308 -2.177 2.023 0.3 -1.8 0.2
C -0.050 -0.905 2.472 1.9 0.9 -3.5
C 0.202 0.200 1.672 -1.6 -3.5 1.5
C 0.815 0.057 0.427 0.3 -2.9 1.7
C 1.145 1.253 -0.393 11.3 -1.6 -9.7
C 0.740 1.373 -1.841 29.3 -7.2 -5.8
C -0.153 0.384 -2.454 -7.2 -1.6 -1.1
C -1.401 0.164 -1.996 -10.6 -37.1 -24.8
C -1.990 1.017 -0.984 -71.0 -233.3 -140.1
C -1.260 1.987 -0.531 -191.4 466.7 374.5
C 0.109 2.286 -0.760 129.3 -39.6 -62.4
C 1.166 -1.221 -0.010 -1.0 1.1 1.2
C 0.920 -2.335 0.778 0.1 1.2 1.2
H -0.523 -0.793 3.437 -0.7 0.8 0.9
H -0.083 1.185 2.011 -0.7 2.3 0.7
H 2.119 1.674 -0.181 -0.4 0.8 -0.8
H 1.481 1.815 -2.491 5.0 -1.1 -1.1
H 0.212 -0.160 -3.315 0.5 0.7 -0.1
H -2.018 -0.593 -2.459 2.8 -2.7 -5.3
H -3.028 0.869 -0.722 8.6 16.4 8.4
H -1.816 2.776 0.166 115.1 -158.1 -139.3
H 0.447 3.313 -0.720 -20.1 -2.4 5.7
H 1.632 -1.340 -0.978 0.1 0.0 -0.9
H 1.194 -3.323 0.439 -0.2 0.4 0.0

## CO[C@H]1CC[C@@H]1S

Energy above the relaxed shape: 109.0 kJ/mol

17
positions, forces
C -0.611 0.747 2.235 -1.1 -0.2 0.8
O -1.119 -0.098 1.220 -3.1 -0.8 20.5
C -0.152 -0.423 0.272 -72.0 19.7 146.0
C -0.638 -1.318 -0.872 -33.4 -120.1 189.4
C 0.346 -0.559 -1.630 -259.1 175.7 -828.9
C 0.260 0.627 -0.788 53.9 78.1 199.3
S 1.703 1.679 -0.568 4.9 7.7 2.5
H -1.410 0.898 2.954 0.1 0.5 0.7
H 0.246 0.284 2.733 -0.9 0.4 0.2
H -0.296 1.711 1.831 0.2 0.4 -0.5
H 0.745 -0.835 0.755 0.9 0.7 -4.5
H -1.691 -1.120 -1.064 18.0 17.1 -28.9
H -0.473 -2.387 -0.781 -9.3 -2.9 15.3
H 1.263 -0.955 -1.909 176.2 -81.4 35.2
H -0.100 -0.280 -2.822 125.4 -75.2 280.3
H -0.579 1.300 -0.964 0.6 -20.0 -28.6
H 2.582 0.683 -0.401 -1.3 0.4 1.4

## O=C(O)Cc1ccc(CCl)cc1

Energy above the relaxed shape: 37.1 kJ/mol

21
positions, forces
O -2.346 1.015 2.759 0.2 -2.5 0.3
C -1.839 -0.040 2.486 0.3 3.4 1.9
O -1.028 -0.705 3.335 -1.3 0.8 -1.3
C -1.979 -0.762 1.170 0.5 15.8 -11.4
C -0.832 -0.388 0.262 85.4 -193.0 84.2
C -0.801 0.722 -0.495 -538.8 369.2 40.7
C 0.177 1.155 -1.297 213.2 -8.5 -107.9
C 1.320 0.360 -1.368 39.1 4.9 -24.3
C 2.457 0.750 -2.255 3.6 -5.1 2.1
Cl 2.195 0.170 -3.938 -0.2 0.3 0.2
C 1.379 -0.809 -0.615 -2.0 0.5 -0.2
C 0.312 -1.178 0.196 12.9 -41.8 20.7
H -0.953 -0.154 4.125 0.3 0.0 0.2
H -2.926 -0.458 0.731 -1.7 1.7 -1.4
H -1.987 -1.835 1.347 3.1 1.4 -2.7
H -1.769 1.412 -0.435 195.6 -140.0 -11.4
H 0.121 2.064 -1.882 -16.5 -5.2 11.8
H 2.564 1.827 -2.322 -0.1 0.4 -0.3
H 3.393 0.309 -1.927 0.8 0.7 -0.4
H 2.260 -1.435 -0.666 0.2 -0.3 0.2
H 0.371 -2.085 0.784 5.2 -2.7 -0.7

## CO[C@](O)(CF)CC#N

Energy above the relaxed shape: 1030.5 kJ/mol

17
positions, forces
C -1.295 1.358 -0.393 -522.8 -373.1 -642.7
O -1.085 -0.055 -0.645 499.6 243.2 137.6
C 0.473 -0.070 -0.108 -331.4 -78.5 -1044.7
O 1.268 0.959 -0.923 -196.1 -476.9 -203.7
C 0.679 -1.504 -0.472 1084.8 958.0 -74.5
F 0.929 -1.768 -1.697 2.8 -26.2 -442.0
C 0.478 0.264 1.184 770.0 650.8 -8.5
C -0.235 -0.440 1.939 -1125.1 -1157.6 1711.5
N -0.833 -1.056 3.067 496.2 516.4 -979.7
H -2.514 1.086 -1.333 208.7 177.1 182.9
H -0.832 2.134 -0.918 109.5 67.9 -19.0
H -1.917 1.351 0.373 -194.0 132.4 390.9
H 1.178 0.485 -1.920 48.6 195.2 369.0
H 0.241 -2.136 -0.066 -852.1 -918.5 611.1
H 1.650 -1.619 0.077 35.0 -46.3 -27.0
H 1.585 0.050 1.411 -93.7 95.2 49.1
H 0.194 1.305 1.342 60.0 41.0 -10.3